Isomers of C5H9NO, computed (gas phase, 298.15 K, from a machine-learned potential, ±0.7 kJ/mol)

isomer	enthalpy above the lowest of these (kJ/mol)
C1C[C@H]2NC[C@@H]2O1	135.2
C1C[C@H]2NC[C@H]2O1	0.0